# Isomers of C12H10N6O2S (calculated, gas phase, 298.15 K, ±0.3 kcal/mol)

isomer: relative enthalpy (kcal/mol)
Cc1nc(/N=C/Oc2ncsn2)cc2cncc(NO)c12: 0.0
Cc1nc(/N=C\Oc2ncsn2)cc2cncc(NO)c12: 2.6